Computed geometry (isolated molecules, Å, at the energy minimum)

15
C5H3F5N2
N -0.32 0.50 0.02
C -1.33 -0.27 2.16
F -1.98 0.89 2.06
F -2.23 -1.24 2.24
C 0.99 0.77 -2.10
F -0.66 -0.26 3.31
C 0.60 0.02 -0.88
F -0.10 1.01 -2.88
H 1.73 0.23 -2.68
C 1.00 -1.20 -0.40
H -0.82 1.37 -0.03
H 1.71 -1.88 -0.83
N 0.35 -1.48 0.78
F 1.49 1.99 -1.76
C -0.42 -0.44 0.99
SMILES: FC(F)c1cnc(C(F)(F)F)[nH]1

38
C14H15N9
C -0.13 1.03 -1.80
C -0.32 -1.53 -2.02
C -2.79 -0.28 0.02
H -3.19 2.09 -1.11
H 2.47 -0.89 -1.23
N -1.44 1.50 -2.04
H 2.91 1.76 -0.92
H 0.75 2.92 -1.49
H -1.71 2.80 -0.43
H 1.27 -2.44 -3.18
H -1.98 0.83 -2.56
C -1.07 0.87 1.08
N 1.85 1.64 2.80
C 0.20 -2.24 -3.27
N 0.86 1.92 -1.48
N -3.68 -0.49 -0.92
C 3.13 0.22 4.22
C -0.15 0.80 1.85
H 0.07 -1.61 -4.15
H -0.31 -3.18 -3.44
C 0.99 0.61 2.69
N -4.05 -1.80 -0.76
H -1.39 -1.35 -2.14
C -2.15 1.90 -0.85
C 0.39 -0.25 -1.74
H 4.00 0.06 4.84
H -0.22 -2.20 -1.16
C 2.91 1.42 3.57
N 1.10 -0.58 3.28
H 3.61 2.25 3.66
H 2.26 -1.73 4.53
N -2.13 0.91 0.24
C 2.01 1.24 -1.21
C 2.17 -0.76 4.05
N -2.61 -1.40 0.73
C 1.76 -0.10 -1.37
N -3.42 -2.35 0.22
H -1.97 -1.58 1.49
SMILES: CCc1cc[nH]c1NCN(C#Cc1ncccn1)c1nnn[nH]1

21
C9H9NOS
C 1.08 0.49 0.31
H 0.98 0.25 -1.82
H -1.13 0.45 2.03
H -3.16 -0.30 1.00
S 1.74 1.65 1.41
H 2.90 3.50 0.33
H -1.69 -2.60 -0.22
C -1.81 -1.19 -1.74
C -2.21 -0.70 0.66
C -1.09 -0.27 1.23
C -2.29 -1.72 -0.46
H 1.83 -1.36 1.80
C 1.33 0.83 -0.99
C 2.06 2.05 -1.10
H 0.25 -1.41 0.01
O 0.89 -1.26 1.98
N -1.40 -0.77 -2.73
C 2.35 2.60 0.12
H -3.31 -2.06 -0.59
C 0.30 -0.68 0.82
H 2.36 2.49 -2.04
SMILES: N#CC/C=C\[C@H](O)c1cccs1

22
C7H13ClO
O -0.64 2.09 -0.63
H 2.13 -2.04 -0.19
C 2.13 -1.00 0.12
H -2.07 -0.62 0.04
C 0.70 -0.55 0.34
H -3.68 1.70 -1.04
H 0.68 0.47 0.73
C -1.62 1.38 -0.55
C -0.13 -0.64 -0.92
H -3.37 1.48 0.67
Cl -0.06 -1.55 1.64
H 0.38 -0.07 -1.69
C -2.99 1.94 -0.24
H 2.69 -1.41 2.17
C 3.03 -0.80 1.33
H -0.16 -1.68 -1.25
H 2.52 -0.41 -0.72
H 3.03 0.24 1.65
H 4.05 -1.09 1.11
H -2.92 3.02 -0.11
H -2.13 -0.33 -1.68
C -1.55 -0.12 -0.78
SMILES: CC[C@H](Cl)CCC(C)=O